Calculated vibrations of C=C[C@H]1C[C@H](S(N)(=O)=O)[C@@H](F)CN[C@H]2CC[C@](F)(SC)[C@H]12, C13H22F2N2O2S2 (isolated molecules, harmonic)

Frequencies (harmonic, cm-1): 36, 46, 54, 62, 70, 79, 91, 112, 133, 160, 169, 175, 195, 224, 237, 249, 258, 269, 287, 310, 321, 333, 366, 388, 391, 406, 424, 456, 463, 475, 505, 521, 543, 561, 575, 591, 628, 654, 675, 699, 722, 745, 791, 809, 860, 880, 898, 906, 935, 943, 968, 977, 987, 993, 1002, 1006, 1031, 1036, 1055, 1072, 1085, 1093, 1110, 1117, 1128, 1138, 1182, 1185, 1198, 1206, 1212, 1233, 1246, 1257, 1268, 1292, 1297, 1300, 1309, 1331, 1332, 1340, 1347, 1356, 1359, 1390, 1395, 1403, 1415, 1422, 1428, 1465, 1477, 1488, 1490, 1492, 1495, 1510, 1514, 1598, 1695, 3006, 3018, 3038, 3051, 3054, 3055, 3059, 3068, 3080, 3084, 3101, 3105, 3134, 3135, 3138, 3147, 3148, 3158, 3238, 3543, 3568, 3660
Zero-point energy: 933.1 kJ/mol
Entropy at 298.15 K (vibrations below 60 cm^-1 counted as 60): 640.1 J/(mol K)
Rotational constants (GHz): 0.490, 0.173, 0.144